## Bond dissociation enthalpies (computed, isolated molecules, 298.15 K, ±0.5 kcal/mol)

### OCC=C(O)CC1CO1

bond: radicals formed; bond dissociation enthalpy (kcal/mol)
- C-H: OC[C]=C(O)CC1CO1 + [H]; 111.0
- C-O: OCC=[C]CC1CO1 + [OH]; 110.8
- O-H: [O]CC=C(O)CC1CO1 + [H]; 103.8
- C-H: OCC=C(O)CC1[CH]O1 + [H]; 103.6
- C-H: OCC=C(O)C[C]1CO1 + [H]; 103.4
- C-C: [CH2]O + [CH]=C(O)CC1CO1; 101.8
- C-C: O[C]=CCO + [CH2]C1CO1; 101.6
- C-H: OCC=C(O)[CH]C1CO1 + [H]; 87.2
- O-H: [O]C(=CCO)CC1CO1 + [H]; 83.7
- C-C: [CH2]C(O)=CCO + [CH]1CO1; 83.5
- C-H: O[CH]C=C(O)CC1CO1 + [H]; 81.5
- C-O: [OH] + [CH2]C=C(O)CC1CO1; 78.3

### OCCC=C(O)CS

- C-O: OCCC=[C]CS + [OH]; 112.1
- C-H: OCC[C]=C(O)CS + [H]; 111.3
- C-C: [CH2]CO + [CH]=C(O)CS; 106.5
- O-H: [O]CCC=C(O)CS + [H]; 106.0
- C-O: [OH] + [CH2]CC=C(O)CS; 97.0
- C-H: O[CH]CC=C(O)CS + [H]; 96.4
- C-C: O[C]=CCCO + [CH2]S; 96.4
- S-H: OCCC=C(O)C[S] + [H]; 87.7
- O-H: [O]C(=CCCO)CS + [H]; 84.6
- C-H: OC[CH]C=C(O)CS + [H]; 83.7
- C-H: OCCC=C(O)[CH]S + [H]; 82.5
- C-C: [CH2]O + [CH2]C=C(O)CS; 72.9
- C-S: [CH2]C(O)=CCCO + [SH]; 62.2